Enthalpies of isomers (computed, isolated molecules, 298.15 K, ±0.2 kcal/mol)

**C11H23NO2Si**

isomer: ΔH relative to the lowest isomer listed (kcal/mol)
C[Si](C)(C)[C@H]1CNC[C@H]2CCOCO[C@@H]21: 0.0
C[Si](C)(C)[C@H]1CNC[C@H]2CCOCO[C@H]21: 2.3
C[Si](C)(C)[C@H]1CNC[C@@H]2CCOCO[C@H]21: 2.6
C[Si](C)(C)[C@H]1CNC[C@@H]2CCOCO[C@@H]21: 2.8

**C11H18**

C=CC[C@H]1C[C@@H]2CCC[C@H]1C2: 0.0
C=CC[C@H]1C[C@H]2CCC[C@@H]1C2: 1.5

**C7H9NO2**

C=CC[C@H]1C(=O)N[C@@H]1C=O: 0.0
C=CC[C@H]1C(=O)N[C@H]1C=O: 0.6

**C16H27N3O**

C[C@@]1(NCC2CCCC2)CC[C@@H](Cc2ncno2)CC1: 0.0
C[C@@]1(NCC2CCCC2)CC[C@H](Cc2ncno2)CC1: 1.3